Calculated enthalpies of homolysis (gas phase, 298.15 K, machine-learned potential, ±2 kJ/mol):

O=C(CC1CC1)NCO

{"bond": "C-C", "radicals_formed": "O=[C]NCO + [CH2]C1CC1", "enthalpy_of_homolysis_kj_per_mol": 363.6}
{"bond": "C-C", "radicals_formed": "[CH2]C(=O)NCO + [CH]1CC1", "enthalpy_of_homolysis_kj_per_mol": 399.7}
{"bond": "C-N", "radicals_formed": "O=[C]CC1CC1 + [NH]CO", "enthalpy_of_homolysis_kj_per_mol": 411.7}
{"bond": "C-N", "radicals_formed": "[NH]C(=O)CC1CC1 + [CH2]O", "enthalpy_of_homolysis_kj_per_mol": 413.6}
{"bond": "C-O", "radicals_formed": "[CH2]NC(=O)CC1CC1 + [OH] (hydroxyl radical)", "enthalpy_of_homolysis_kj_per_mol": 388.9}
{"bond": "C-H", "radicals_formed": "O=C([CH]C1CC1)NCO + [H] (hydrogen atom)", "enthalpy_of_homolysis_kj_per_mol": 381.3}
{"bond": "C-H", "radicals_formed": "O=C(C[C]1CC1)NCO + [H] (hydrogen atom)", "enthalpy_of_homolysis_kj_per_mol": 445.0}
{"bond": "C-H", "radicals_formed": "O=C(CC1[CH]C1)NCO + [H] (hydrogen atom)", "enthalpy_of_homolysis_kj_per_mol": 455.8}
{"bond": "N-H", "radicals_formed": "O=C(CC1CC1)[N]CO + [H] (hydrogen atom)", "enthalpy_of_homolysis_kj_per_mol": 457.3}
{"bond": "C-H", "radicals_formed": "O=C(CC1CC1)N[CH]O + [H] (hydrogen atom)", "enthalpy_of_homolysis_kj_per_mol": 408.1}
{"bond": "O-H", "radicals_formed": "[O]CNC(=O)CC1CC1 + [H] (hydrogen atom)", "enthalpy_of_homolysis_kj_per_mol": 450.4}

CC(=O)Nc1coc(N)n1

{"bond": "C-C", "radicals_formed": "[CH3] (methyl radical) + Nc1nc(N[C]=O)co1", "enthalpy_of_homolysis_kj_per_mol": 375.6}
{"bond": "C-N", "radicals_formed": "C[C]=O (acetyl radical) + [NH]c1coc(N)n1", "enthalpy_of_homolysis_kj_per_mol": 335.2}
{"bond": "C-N", "radicals_formed": "CC([NH])=O + Nc1n[c]co1", "enthalpy_of_homolysis_kj_per_mol": 498.5}
{"bond": "C-N", "radicals_formed": "CC(=O)Nc1co[c]n1 + [NH2] (amino radical)", "enthalpy_of_homolysis_kj_per_mol": 484.2}
{"bond": "C-H", "radicals_formed": "[CH2]C(=O)Nc1coc(N)n1 + [H] (hydrogen atom)", "enthalpy_of_homolysis_kj_per_mol": 408.7}
{"bond": "N-H", "radicals_formed": "CC(=O)[N]c1coc(N)n1 + [H] (hydrogen atom)", "enthalpy_of_homolysis_kj_per_mol": 392.6}
{"bond": "C-H", "radicals_formed": "CC(=O)Nc1[c]oc(N)n1 + [H] (hydrogen atom)", "enthalpy_of_homolysis_kj_per_mol": 495.3}
{"bond": "N-H", "radicals_formed": "CC(=O)Nc1coc([NH])n1 + [H] (hydrogen atom)", "enthalpy_of_homolysis_kj_per_mol": 361.6}

C=C(C)CC#Cc1cccs1

{"bond": "C-C", "radicals_formed": "C=[C]CC#Cc1cccs1 + [CH3] (methyl radical)", "enthalpy_of_homolysis_kj_per_mol": 422.0}
{"bond": "C-C", "radicals_formed": "C=[C]C + [CH2]C#Cc1cccs1", "enthalpy_of_homolysis_kj_per_mol": 350.0}
{"bond": "C-C", "radicals_formed": "[CH2]C(=C)C + [C]#Cc1cccs1", "enthalpy_of_homolysis_kj_per_mol": 441.2}
{"bond": "C-C", "radicals_formed": "[C]#CCC(=C)C + [c]1cccs1", "enthalpy_of_homolysis_kj_per_mol": 605.7}
{"bond": "C-H", "radicals_formed": "[CH]=C(C)CC#Cc1cccs1 + [H] (hydrogen atom)", "enthalpy_of_homolysis_kj_per_mol": 470.7}
{"bond": "C-H", "radicals_formed": "[CH2]C(=C)CC#Cc1cccs1 + [H] (hydrogen atom)", "enthalpy_of_homolysis_kj_per_mol": 373.1}
{"bond": "C-H", "radicals_formed": "C=C(C)[CH]C#Cc1cccs1 + [H] (hydrogen atom)", "enthalpy_of_homolysis_kj_per_mol": 325.0}
{"bond": "C-H", "radicals_formed": "C=C(C)CC#Cc1[c]ccs1 + [H] (hydrogen atom)", "enthalpy_of_homolysis_kj_per_mol": 486.9}
{"bond": "C-H", "radicals_formed": "C=C(C)CC#Cc1c[c]cs1 + [H] (hydrogen atom)", "enthalpy_of_homolysis_kj_per_mol": 483.2}
{"bond": "C-H", "radicals_formed": "C=C(C)CC#Cc1cc[c]s1 + [H] (hydrogen atom)", "enthalpy_of_homolysis_kj_per_mol": 491.0}